Conformers (calculated, gas phase, atoms numbered as in the SMILES, hydrogens last, ±0.1 kcal/mol)

**C[C@@H](CCCc1ccccc1)[C@@H]1CC[C@@]1(CCO)N[C@H]1CCSO1**

| conformer | shape | relative energy (kcal/mol) |
| --- | --- | --- |
| 1 | C1-C2-C3-C4 -77°; C2-C3-C4-C5 -91°; C3-C4-C5-C6 60°; C4-C5-C6-C7 77°; C1-C2-C12-C13 49°; hydrogen bond O18-H···O24 1.97 Å; hydrogen bond N19-H···O18 2.26 Å | 0.00 |
| 2 | C1-C2-C3-C4 73°; C2-C3-C4-C5 -178°; C3-C4-C5-C6 -178°; C4-C5-C6-C7 81°; C1-C2-C12-C13 -177° | 2.02 |
| 3 | C1-C2-C3-C4 64°; C2-C3-C4-C5 -176°; C3-C4-C5-C6 -173°; C4-C5-C6-C7 110°; C1-C2-C12-C13 57° | 3.10 |
| 4 | C1-C2-C3-C4 -56°; C2-C3-C4-C5 -59°; C3-C4-C5-C6 -175°; C4-C5-C6-C7 -90°; C1-C2-C12-C13 49° | 3.71 |
| 5 | C1-C2-C3-C4 -101°; C2-C3-C4-C5 62°; C3-C4-C5-C6 179°; C4-C5-C6-C7 -88°; C1-C2-C12-C13 172°; hydrogen bond N19-H···O18 2.08 Å | 4.16 |

**C[C@@H](CCCc1ccccc1)[C@@H]1CC[C@]1(CCO)N[C@H]1CCSO1**

| conformer | shape | relative energy (kcal/mol) |
| --- | --- | --- |
| 1 | C1-C2-C3-C4 66°; C2-C3-C4-C5 166°; C3-C4-C5-C6 -68°; C4-C5-C6-C7 105°; C1-C2-C12-C13 -178° | 0.00 |
| 2 | C1-C2-C3-C4 -67°; C2-C3-C4-C5 -178°; C3-C4-C5-C6 178°; C4-C5-C6-C7 92°; C1-C2-C12-C13 174°; hydrogen bond N19-H···O18 2.25 Å | 0.73 |
| 3 | C1-C2-C3-C4 -65°; C2-C3-C4-C5 -171°; C3-C4-C5-C6 178°; C4-C5-C6-C7 88°; C1-C2-C12-C13 -79°; hydrogen bond O18-H···O24 1.94 Å | 1.70 |
| 4 | C1-C2-C3-C4 -177°; C2-C3-C4-C5 -105°; C3-C4-C5-C6 -178°; C4-C5-C6-C7 110°; C1-C2-C12-C13 162°; hydrogen bond O18-H···O24 2.15 Å | 3.53 |
| 5 | C1-C2-C3-C4 -61°; C2-C3-C4-C5 104°; C3-C4-C5-C6 -176°; C4-C5-C6-C7 92°; C1-C2-C12-C13 -79° | 4.07 |

**C[C@@H](CCCc1ccccc1)[C@H]1CC[C@@]1(CCO)N[C@@H]1CCSO1**

| conformer | shape | relative energy (kcal/mol) |
| --- | --- | --- |
| 1 | C1-C2-C3-C4 -74°; C2-C3-C4-C5 171°; C3-C4-C5-C6 68°; C4-C5-C6-C7 95°; C1-C2-C12-C13 56°; hydrogen bond O18-H···O24 2.23 Å | 0.00 |
| 2 | C1-C2-C3-C4 54°; C2-C3-C4-C5 168°; C3-C4-C5-C6 -64°; C4-C5-C6-C7 119°; C1-C2-C12-C13 55° | 3.67 |
| 3 | C1-C2-C3-C4 -82°; C2-C3-C4-C5 -179°; C3-C4-C5-C6 -64°; C4-C5-C6-C7 103°; C1-C2-C12-C13 60° | 4.22 |
| 4 | C1-C2-C3-C4 -105°; C2-C3-C4-C5 63°; C3-C4-C5-C6 -77°; C4-C5-C6-C7 136°; C1-C2-C12-C13 64°; hydrogen bond N19-H···O18 2.08 Å | 4.26 |
| 5 | C1-C2-C3-C4 -63°; C2-C3-C4-C5 -61°; C3-C4-C5-C6 -178°; C4-C5-C6-C7 -78°; C1-C2-C12-C13 50° | 4.69 |

**C[C@@H](CCCc1ccccc1)[C@H]1CC[C@@]1(CCO)N[C@H]1CCSO1**

| conformer | shape | relative energy (kcal/mol) |
| --- | --- | --- |
| 1 | C1-C2-C3-C4 -60°; C2-C3-C4-C5 99°; C3-C4-C5-C6 -177°; C4-C5-C6-C7 -93°; C1-C2-C12-C13 60°; hydrogen bond N19-H···O18 2.10 Å | 0.00 |
| 2 | C1-C2-C3-C4 -80°; C2-C3-C4-C5 -75°; C3-C4-C5-C6 177°; C4-C5-C6-C7 -80°; C1-C2-C12-C13 58° | 2.33 |
| 3 | C1-C2-C3-C4 63°; C2-C3-C4-C5 174°; C3-C4-C5-C6 -178°; C4-C5-C6-C7 85°; C1-C2-C12-C13 67° | 3.01 |
| 4 | C1-C2-C3-C4 -59°; C2-C3-C4-C5 -176°; C3-C4-C5-C6 -64°; C4-C5-C6-C7 -74°; C1-C2-C12-C13 -42°; hydrogen bond O18-H···O24 1.86 Å | 4.19 |
| 5 | C1-C2-C3-C4 69°; C2-C3-C4-C5 175°; C3-C4-C5-C6 -175°; C4-C5-C6-C7 87°; C1-C2-C12-C13 68° | 6.45 |

**C[C@@H](CCCc1cccnc1)c1coc(O[Si](C)(C)C)n1**

| conformer | shape | relative energy (kcal/mol) |
| --- | --- | --- |
| 1 | C1-C2-C3-C4 178°; C2-C3-C4-C5 59°; C3-C4-C5-C6 57°; C4-C5-C6-C7 65°; C1-C2-C12-C13 115° | 0.00 |
| 2 | C1-C2-C3-C4 -168°; C2-C3-C4-C5 -177°; C3-C4-C5-C6 65°; C4-C5-C6-C7 66°; C1-C2-C12-C13 -15° | 0.55 |
| 3 | C1-C2-C3-C4 61°; C2-C3-C4-C5 86°; C3-C4-C5-C6 69°; C4-C5-C6-C7 76°; C1-C2-C12-C13 -13° | 1.19 |
| 4 | C1-C2-C3-C4 -64°; C2-C3-C4-C5 -177°; C3-C4-C5-C6 180°; C4-C5-C6-C7 75°; C1-C2-C12-C13 117° | 1.22 |
| 5 | C1-C2-C3-C4 -57°; C2-C3-C4-C5 -59°; C3-C4-C5-C6 -178°; C4-C5-C6-C7 -89°; C1-C2-C12-C13 118° | 1.50 |

**C[C@@H](CCCc1cnncn1)c1ncc2cnsc2n1**

| conformer | shape | relative energy (kcal/mol) |
| --- | --- | --- |
| 1 | C1-C2-C3-C4 -170°; C2-C3-C4-C5 -140°; C3-C4-C5-C6 74°; C4-C5-C6-C7 -107°; C1-C2-C12-N13 -58° | 0.00 |
| 2 | C1-C2-C3-C4 48°; C2-C3-C4-C5 57°; C3-C4-C5-C6 56°; C4-C5-C6-C7 -152°; C1-C2-C12-N13 172° | 0.70 |
| 3 | C1-C2-C3-C4 -175°; C2-C3-C4-C5 -160°; C3-C4-C5-C6 69°; C4-C5-C6-C7 -111°; C1-C2-C12-N13 108° | 0.94 |
| 4 | C1-C2-C3-C4 177°; C2-C3-C4-C5 54°; C3-C4-C5-C6 56°; C4-C5-C6-C7 -124°; C1-C2-C12-N13 120° | 1.60 |
| 5 | C1-C2-C3-C4 -176°; C2-C3-C4-C5 -180°; C3-C4-C5-C6 -64°; C4-C5-C6-C7 112°; C1-C2-C12-N13 106° | 2.04 |